Computed conformers (isolated molecules, atoms numbered as in the SMILES, hydrogens last, ±0.1 kcal/mol)

CON1CCN(N)CC1

conformer: shape, ΔE (kcal/mol)
- 1: C1-O2-N3-C4 121°; C5-N6-N7-H17 162°; O2 on N3 equatorial; N7 on N6 equatorial, 0.00
- 2: C1-O2-N3-C4 121°; C5-N6-N7-H17 -154°; O2 on N3 equatorial; N7 on N6 axial, 2.16
- 3: C1-O2-N3-C4 120°; C5-N6-N7-H17 67°; O2 on N3 equatorial; N7 on N6 equatorial, 2.43
- 4: C1-O2-N3-C4 123°; C5-N6-N7-H17 -68°; O2 on N3 equatorial; N7 on N6 axial, 4.56

CC[C@@H]1COC(=O)[C@@H]1[C@@H]1CO1

- 1: C1-C2-C3-C4 -174°; C6-C8-C9-C10 23°, 0.00
- 2: C1-C2-C3-C4 -63°; C6-C8-C9-C10 22°, 0.08
- 3: C1-C2-C3-C4 -71°; C6-C8-C9-C10 27°, 1.63
- 4: C1-C2-C3-C4 50°; C6-C8-C9-C10 28°, 2.13
- 5: C1-C2-C3-C4 -72°; C6-C8-C9-C10 166°, 2.67

CP(C)[C@@H](CCC(F)(F)[C@@H]1CCCC[C@H]1F)c1ccccn1

- 1: C1-P2-C4-C5 177°; P2-C4-C5-C6 -75°; C4-C5-C6-C7 175°; C5-C6-C7-F8 179°; C6-C7-C10-C11 -49°; C7 on C10 equatorial; F16 on C15 equatorial, 0.00
- 2: C1-P2-C4-C5 77°; P2-C4-C5-C6 -175°; C4-C5-C6-C7 170°; C5-C6-C7-F8 149°; C6-C7-C10-C11 177°; C7 on C10 equatorial; F16 on C15 equatorial, 0.12
- 3: C1-P2-C4-C5 79°; P2-C4-C5-C6 -145°; C4-C5-C6-C7 -68°; C5-C6-C7-F8 -43°; C6-C7-C10-C11 -161°; C7 on C10 equatorial; F16 on C15 equatorial, 1.44
- 4: C1-P2-C4-C5 74°; P2-C4-C5-C6 -178°; C4-C5-C6-C7 179°; C5-C6-C7-F8 -55°; C6-C7-C10-C11 -54°, 1.93
- 5: C1-P2-C4-C5 -45°; P2-C4-C5-C6 -172°; C4-C5-C6-C7 -175°; C5-C6-C7-F8 -179°; C6-C7-C10-C11 -51°; C7 on C10 equatorial; F16 on C15 equatorial, 2.00

CP(C)[C@@H](CCC(F)(F)[C@H]1CCCC[C@@H]1F)c1ccccn1

- 1: C1-P2-C4-C5 173°; P2-C4-C5-C6 -69°; C4-C5-C6-C7 -66°; C5-C6-C7-F8 -172°; C6-C7-C10-C11 174°; C7 on C10 equatorial; F16 on C15 equatorial, 0.00
- 2: C1-P2-C4-C5 -45°; P2-C4-C5-C6 -171°; C4-C5-C6-C7 -179°; C5-C6-C7-F8 -53°; C6-C7-C10-C11 177°; C7 on C10 equatorial; F16 on C15 equatorial, 0.05
- 3: C1-P2-C4-C5 -170°; P2-C4-C5-C6 -168°; C4-C5-C6-C7 63°; C5-C6-C7-F8 -68°; C6-C7-C10-C11 -85°; C7 on C10 equatorial; F16 on C15 equatorial, 0.54
- 4: C1-P2-C4-C5 -160°; P2-C4-C5-C6 -55°; C4-C5-C6-C7 -177°; C5-C6-C7-F8 55°; C6-C7-C10-C11 -76°; C7 on C10 equatorial; F16 on C15 equatorial, 1.17
- 5: C1-P2-C4-C5 -167°; P2-C4-C5-C6 -61°; C4-C5-C6-C7 174°; C5-C6-C7-F8 -68°; C6-C7-C10-C11 53°; C7 on C10 equatorial; F16 on C15 equatorial, 1.71

CC(=O)ONC(=O)NCc1ccccc1

- 1: C1-C2-O4-N5 175°; C2-O4-N5-C6 -80°; O4-N5-C6-O7 154°; N5-C6-N8-C9 170°; C6-N8-C9-C10 -105°, 0.00
- 2: C1-C2-O4-N5 -178°; C2-O4-N5-C6 103°; O4-N5-C6-O7 -160°; N5-C6-N8-C9 -177°; C6-N8-C9-C10 95°, 0.31
- 3: C1-C2-O4-N5 177°; C2-O4-N5-C6 -102°; O4-N5-C6-O7 161°; N5-C6-N8-C9 -167°; C6-N8-C9-C10 89°, 0.46
- 4: C1-C2-O4-N5 -3°; C2-O4-N5-C6 -117°; O4-N5-C6-O7 -161°; N5-C6-N8-C9 -177°; C6-N8-C9-C10 88°, 2.90

NC(N)C(=O)NCO

- 1: H9-N1-C2-N3 -79°; N1-C2-N3-H12 -157°; N1-C2-C4-O5 163°; C2-C4-N6-C7 -174°; C4-N6-C7-O8 63°; hydrogen bond O8-H···O5 2.28 Å, 0.00
- 2: H9-N1-C2-N3 -176°; N1-C2-N3-H12 59°; N1-C2-C4-O5 -22°; C2-C4-N6-C7 -178°; C4-N6-C7-O8 64°, 1.07
- 3: H9-N1-C2-N3 -64°; N1-C2-N3-H12 -61°; N1-C2-C4-O5 34°; C2-C4-N6-C7 -173°; C4-N6-C7-O8 63°, 1.23
- 4: H9-N1-C2-N3 -66°; N1-C2-N3-H12 -163°; N1-C2-C4-O5 83°; C2-C4-N6-C7 -180°; C4-N6-C7-O8 63°; hydrogen bond O8-H···O5 2.29 Å, 1.31
- 5: H9-N1-C2-N3 -53°; N1-C2-N3-H12 -90°; N1-C2-C4-O5 103°; C2-C4-N6-C7 14°; C4-N6-C7-O8 74°; hydrogen bond O8-H···N1 2.00 Å, 1.64